Geometry (computed, isolated molecules, Å, at the energy minimum)

C=C(C)[C@@H](N)C(=O)NCC(C)C, C9H18N2O

Rotational constants (GHz): 1.889, 0.437, 0.423

30
C=C(C)[C@@H](N)C(=O)NCC(C)C C9H18N2O
H 1.4427 0.2247 2.1654
H 0.1114 0.7142 3.2052
C -0.4324 -1.4326 -3.3081
H -1.1502 -1.6124 -4.0960
H 0.6343 3.7847 3.0769
H -2.2678 -2.5161 -0.8885
C -1.7483 -2.8849 -1.7728
H 0.3987 -0.7774 -3.5243
C -0.5910 -1.9949 -2.1081
H -1.2954 1.2091 1.1344
H 0.4898 -2.6943 -0.4218
O -1.0633 -1.1563 0.8370
H 2.3674 -1.3090 -0.7495
H 0.8154 0.6726 -0.8766
C 0.9829 1.0790 2.6601
H 1.6959 1.4792 3.3808
N 0.1310 0.5067 -0.1559
H -0.3503 4.1172 1.6510
C 0.3912 -1.7581 -0.9799
C -0.4101 1.5945 0.6284
H -2.4464 -2.9443 -2.6046
H -0.9508 3.0339 2.9081
C 0.5716 2.1484 1.6582
H 1.9786 -1.8032 -2.2524
H -0.7245 2.3925 -0.0471
N 1.6641 -1.2397 -1.4735
C -0.2515 -0.7747 0.0081
H 1.4635 2.4895 1.1217
H -1.3984 -3.8916 -1.5375
C -0.0581 3.3433 2.3614

CC[C@@H](C(=O)O)C(=O)c1cccnn1, C9H10N2O3

Rotational constants (GHz): 1.144, 0.499, 0.413

24
CC[C@@H](C(=O)O)C(=O)c1cccnn1 C9H10N2O3
C -0.6267 1.7318 0.7817
C 2.7172 0.1531 1.8527
C 0.4220 0.6528 0.9059
O -0.9478 2.2668 -0.2479
C 1.7383 1.2367 1.4241
H 3.6424 0.5952 2.2177
H 2.1779 1.8556 0.6423
H -1.7749 2.7778 1.8096
H 0.0353 -0.0893 1.6061
H 0.2733 -1.0393 -2.9362
H 2.9647 -0.5024 1.0206
O -1.1379 2.0718 1.9768
C -0.5910 -1.2162 -2.3139
H 2.2955 -0.4520 2.6557
H -3.6630 -2.5538 -2.0770
C -1.7133 -1.8862 -2.7376
C -0.6056 -0.7458 -1.0002
C -2.7503 -2.0369 -1.8161
H -1.8037 -2.2833 -3.7377
O 1.5974 0.0656 -1.1046
N -1.6266 -0.9159 -0.1651
C 0.5772 0.0012 -0.4577
N -2.7118 -1.5711 -0.5704
H 1.5114 1.8839 2.2713

C#C[C@@H]1C[C@@H]2C[C@@H](C(N)=O)C[C@@]21[C@H](O)c1cc(F)ccn1, C16H17FN2O2

Rotational constants (GHz): 0.421, 0.252, 0.193

38
C#C[C@@H]1C[C@@H]2C[C@@H](C(N)=O)C[C@@]21[C@H](O)c1cc(F)ccn1 C16H17FN2O2
C -1.5243 0.9524 2.2926
H 1.9252 0.7304 0.2740
H -1.9183 -0.0327 2.4924
H 1.4874 -1.9373 -1.1240
H 2.6769 0.2222 -1.2469
C -0.5951 3.0285 3.0806
C 2.2834 -1.7987 0.8706
H -1.0703 -4.4064 -2.6123
O 2.3068 -1.2713 1.9674
C -1.0363 -3.3519 -2.4948
C 1.7702 0.1594 -0.6436
H 0.4348 1.7433 -1.3545
H -1.9503 2.3827 -1.0333
F -1.1635 1.3160 4.5777
H 3.6135 -3.2811 1.2976
H -0.2576 3.6596 3.8875
O -2.3734 1.5285 -1.1948
H -0.0528 -0.7669 1.1960
C -0.6688 -0.1449 -0.7853
N -0.9780 2.6899 0.7357
C 0.5344 0.6610 -1.3763
H -1.8859 -0.2608 -2.6070
C 0.2839 0.0244 -2.7606
H 2.9591 -3.3574 -0.3034
C 1.4115 -1.2821 -0.2532
H 0.0667 0.7278 -3.5602
H -2.6357 -0.0391 0.0673
C -0.9738 -0.7079 -2.2183
C -0.0546 -1.1571 0.1784
H 1.0744 -0.6515 -3.0850
C -0.5682 3.4445 1.7583
H -0.2048 4.4318 1.5075
C -1.0238 -2.1500 -2.3781
C -1.0915 1.7610 3.3236
N 3.0562 -2.8752 0.5685
C -1.8425 0.6589 -0.2146
H -0.5796 -2.1126 0.1695
C -1.4349 1.4626 1.0011

C#C[C@@H]1C[C@H]2C[C@@H](C(N)=O)C[C@]21[C@H](O)c1cc(F)ccn1, C16H17FN2O2

Rotational constants (GHz): 0.383, 0.288, 0.199

38
C#C[C@@H]1C[C@H]2C[C@@H](C(N)=O)C[C@]21[C@H](O)c1cc(F)ccn1 C16H17FN2O2
O -2.5482 -2.7589 0.8828
H -0.5621 -3.5164 -1.4467
C -0.4419 4.2961 1.7649
C 2.9851 -0.8483 -1.0719
N 2.2435 0.0661 -0.4447
F 1.6272 -0.8366 -4.3909
H 0.1636 -1.6426 -0.5485
H -2.3545 -0.2408 0.3686
H -0.0607 5.2802 1.8828
C -1.0742 0.8582 2.6591
H -0.6501 3.1816 -0.8121
O -0.2969 2.4355 -1.3052
H 0.2659 0.9400 -3.0359
C -0.6352 -1.4994 0.1811
C -1.3735 -0.1820 -0.1065
H 3.7564 -1.3233 -0.4795
H -2.4516 1.8805 1.2017
C -0.0209 -1.3114 1.5875
H 0.9625 -1.7752 1.6434
C 1.8268 -0.5418 -3.1025
C -0.5335 0.9113 0.5619
C 1.2827 0.6738 -1.1504
H 3.4396 -1.9463 -2.8825
C 0.0451 0.2020 1.8134
C -1.5920 -2.6733 0.1342
H -1.8988 0.1742 2.8521
N -1.3129 -3.6256 -0.7938
H -1.9455 -4.3986 -0.8908
H 1.0910 2.2613 0.2235
C 1.0368 0.4132 -2.4963
C -0.8883 3.1788 1.6609
H 1.0380 0.5501 2.0887
C 2.8193 -1.2040 -2.4047
C 0.4243 1.6386 -0.3786
H -0.6654 -1.7829 2.3297
H -0.7726 1.3351 3.5875
C -1.4016 1.8293 1.4877
H -1.5275 0.0017 -1.1701

C[Si](C)(C)[C@@]12CCCCC[C@@H]1[C@@H](NN)c1cc(O)oc12, C15H26N2O2Si

Rotational constants (GHz): 0.390, 0.280, 0.231

46
C[Si](C)(C)[C@@]12CCCCC[C@@H]1[C@@H](NN)c1cc(O)oc12 C15H26N2O2Si
H -3.0366 1.6100 -3.6646
C -1.2544 -1.2423 -1.4441
H 1.2868 1.8619 2.6882
C -2.2807 -1.2425 -2.4617
C 2.5407 1.4869 -0.1484
H 1.8567 -2.6178 0.6521
C 1.3660 1.0194 -1.0055
C 1.8795 -1.5992 0.2575
H -2.3076 -0.2038 1.8115
C 0.2888 1.4274 2.7212
C -2.3320 0.8053 1.3953
C 3.4977 0.3842 0.2875
H -1.5231 -4.7152 -0.4085
H -2.4670 -3.5455 -1.0545
C -0.8801 0.0328 -1.2662
O -3.2310 0.6690 -3.6710
H 2.2369 -1.6799 -0.7735
H 0.0892 -1.1739 1.2994
C 0.1813 0.3510 -0.2759
O -1.5898 0.8831 -2.0826
H 2.3732 -0.3770 1.9687
H 3.1095 2.2219 -0.7227
C 0.4328 -1.1179 0.2607
H 3.6694 -1.4127 1.4205
H 0.9570 1.8861 -1.5311
H -2.8265 -2.0529 -2.9096
H -1.8179 -2.3350 0.9645
C -0.7107 3.2093 0.4339
H 2.1690 2.0175 0.7310
N -1.2183 -2.9450 0.4217
C 2.8661 -0.7614 1.0713
H -0.2986 2.0022 3.4414
H -2.8421 1.4412 2.1214
H -1.2481 3.2390 -0.5154
H 0.3754 0.4126 3.1126
N -2.0822 -3.9034 -0.1849
C -0.4636 -2.1324 -0.5328
H 1.7305 0.3445 -1.7873
H 0.1612 -2.8331 -1.0949
H 0.2776 3.6426 0.2743
H -2.9345 0.7772 0.4868
H 4.2953 0.8304 0.8859
C -2.4231 0.0669 -2.7857
H 3.9775 -0.0340 -0.6030
H -1.2435 3.8464 1.1418
Si -0.6070 1.4558 1.0748

C[Si](C)(C)[C@@]12CCCCC[C@@H]1[C@H](NN)c1cc(O)oc12, C15H26N2O2Si

Rotational constants (GHz): 0.393, 0.302, 0.217

46
C[Si](C)(C)[C@@]12CCCCC[C@@H]1[C@H](NN)c1cc(O)oc12 C15H26N2O2Si
C -0.1060 -0.2578 -0.2411
C 0.5005 0.4213 1.0617
C -3.2053 1.5032 -0.9151
C -1.3718 0.5164 -0.3122
C 0.6095 2.0779 -2.0554
H -2.0495 1.8662 4.4601
H -3.3417 2.9553 0.6909
Si 0.8932 0.2469 -1.7980
H -4.1731 1.1232 -2.4806
C 2.7488 0.0061 -1.6785
C -2.8277 2.1348 0.2248
N -1.0711 0.9853 2.9769
C -0.4062 -1.7668 -0.1518
H 1.3354 1.0521 0.7420
H -0.9827 -1.9665 0.7586
H 3.0544 -1.0333 -1.5695
H 0.2678 -1.1288 2.5578
H 1.4411 -2.4239 -1.0448
H 1.2045 2.4362 -2.8977
H 0.9929 -3.2648 1.8438
H 3.1956 0.3880 -2.5997
H -0.4380 2.3028 -2.2591
H -0.1019 2.3905 1.8571
H 0.4369 -1.7733 -3.1859
H 0.7043 -0.3501 -4.1910
H -0.8403 -0.5692 -3.3658
C 1.0668 -0.5366 2.1067
C -1.6087 1.4634 0.6069
C 1.6120 -2.8092 1.0644
H 2.8207 -1.7190 2.4365
H 3.1788 0.5739 -0.8521
C 2.1536 -1.4887 1.6035
C 0.2380 -0.7040 -3.2700
O -2.3465 0.5112 -1.2850
O -4.2812 1.6722 -1.6992
H 2.7696 -0.9952 0.8483
H 2.4442 -3.4958 0.8929
H 0.4242 -3.7128 -0.4596
C -0.5621 1.4200 1.6738
H -2.9095 1.8453 3.0663
H 0.9035 2.6527 -1.1749
C 0.7910 -2.7131 -0.2159
H -1.0748 -2.0034 -0.9837
H 1.4612 0.0784 2.9159
H -1.5674 0.1090 2.8386
N -1.9829 1.9801 3.4591